# Calculated enthalpies of homolysis (isolated molecules, 298.15 K, from a machine-learned potential, ±2 kJ/mol)

## CC(N)C(=O)NCC1CC1

| bond | radicals formed | enthalpy of homolysis (kJ/mol) |
| --- | --- | --- |
| C-C | methyl radical, [CH3] + N[CH]C(=O)NCC1CC1 | 311.5 |
| C-N | C[CH]C(=O)NCC1CC1 + amino radical, [NH2] | 345.5 |
| C-C | C[CH]N + O=[C]NCC1CC1 | 346.0 |
| C-N | CC(N)[C]=O + [NH]CC1CC1 | 410.9 |
| C-N | CC(N)C([NH])=O + [CH2]C1CC1 | 400.3 |
| C-C | [CH2]NC(=O)C(C)N + [CH]1CC1 | 385.6 |
| C-H | [CH2]C(N)C(=O)NCC1CC1 + hydrogen atom, [H] | 428.4 |
| C-H | C[C](N)C(=O)NCC1CC1 + hydrogen atom, [H] | 357.0 |
| N-H | CC([NH])C(=O)NCC1CC1 + hydrogen atom, [H] | 420.2 |
| N-H | CC(N)C(=O)[N]CC1CC1 + hydrogen atom, [H] | 457.8 |
| C-H | CC(N)C(=O)N[CH]C1CC1 + hydrogen atom, [H] | 387.3 |
| C-H | CC(N)C(=O)NC[C]1CC1 + hydrogen atom, [H] | 446.4 |
| C-H | CC(N)C(=O)NCC1[CH]C1 + hydrogen atom, [H] | 455.5 |

## O=S(=O)(CC1CC1)NCBr

| bond | radicals formed | enthalpy of homolysis (kJ/mol) |
| --- | --- | --- |
| C-S | O=[S](=O)NCBr + [CH2]C1CC1 | 311.2 |
| C-C | [CH2]S(=O)(=O)NCBr + [CH]1CC1 | 428.4 |
| N-S | O=[S](=O)CC1CC1 + [NH]CBr | 316.6 |
| C-N | [NH]S(=O)(=O)CC1CC1 + [CH2]Br | 376.4 |
| C-Br | [CH2]NS(=O)(=O)CC1CC1 + bromine atom, [Br] | 285.8 |
| C-H | O=S(=O)([CH]C1CC1)NCBr + hydrogen atom, [H] | 406.5 |
| C-H | O=S(=O)(C[C]1CC1)NCBr + hydrogen atom, [H] | 451.2 |
| C-H | O=S(=O)(CC1[CH]C1)NCBr + hydrogen atom, [H] | 457.4 |
| N-H | O=S(=O)(CC1CC1)[N]CBr + hydrogen atom, [H] | 441.7 |
| C-H | O=S(=O)(CC1CC1)N[CH]Br + hydrogen atom, [H] | 406.2 |

## O=C(NC[N+](=O)[O-])OCCO

| bond | radicals formed | enthalpy of homolysis (kJ/mol) |
| --- | --- | --- |
| C-N | O=[C]OCCO + [NH]C[N+](=O)[O-] | 425.3 |
| C-N | [NH]C(=O)OCCO + [CH2][N+](=O)[O-] | 409.5 |
| C-O | O=[C]NC[N+](=O)[O-] + [O]CCO | 428.4 |
| C-O | [O]C(=O)NC[N+](=O)[O-] + [CH2]CO | 390.6 |
| C-C | [CH2]OC(=O)NC[N+](=O)[O-] + [CH2]O | 368.3 |
| C-O | [CH2]COC(=O)NC[N+](=O)[O-] + hydroxyl radical, [OH] | 400.1 |
| N-H | O=C([N]C[N+](=O)[O-])OCCO + hydrogen atom, [H] | 469.5 |
| C-H | O=C(N[CH][N+](=O)[O-])OCCO + hydrogen atom, [H] | 373.8 |
| C-H | O=C(NC[N+](=O)[O-])O[CH]CO + hydrogen atom, [H] | 419.4 |
| C-H | O=C(NC[N+](=O)[O-])OC[CH]O + hydrogen atom, [H] | 381.0 |
| O-H | [O]CCOC(=O)NC[N+](=O)[O-] + hydrogen atom, [H] | 447.1 |
| C-N | [CH2]NC(=O)OCCO + O=[N+][O-] | 232.6 |

## NC(=O)C1CC1c1ccco1

| bond | radicals formed | enthalpy of homolysis (kJ/mol) |
| --- | --- | --- |
| C-N | amino radical, [NH2] + O=[C]C1CC1c1ccco1 | 415.9 |
| C-C | N[C]=O + [CH]1CC1c1ccco1 | 414.1 |
| C-C | NC(=O)C1[CH]C1 + [c]1ccco1 | 513.4 |
| N-H | [NH]C(=O)C1CC1c1ccco1 + hydrogen atom, [H] | 469.9 |
| C-H | NC(=O)[C]1CC1c1ccco1 + hydrogen atom, [H] | 451.9 |
| C-H | NC(=O)C1[CH]C1c1ccco1 + hydrogen atom, [H] | 464.3 |
| C-H | NC(=O)C1C[C]1c1ccco1 + hydrogen atom, [H] | 411.0 |
| C-H | NC(=O)C1CC1c1[c]cco1 + hydrogen atom, [H] | 503.2 |
| C-H | NC(=O)C1CC1c1c[c]co1 + hydrogen atom, [H] | 501.1 |
| C-H | NC(=O)C1CC1c1cc[c]o1 + hydrogen atom, [H] | 501.7 |

## C#CCC(F)C#C

| bond | radicals formed | enthalpy of homolysis (kJ/mol) |
| --- | --- | --- |
| C-C | [C]#C + C#CC([CH2])F | 526.1 |
| C-C | C#C[CH2] + C#C[CH]F | 288.4 |
| C-F | C#C[CH]CC#C + fluorine atom, [F] | 418.7 |
| C-C | C#CC[CH]F + [C]#C | 513.2 |
| C-H | [C]#CCC(F)C#C + hydrogen atom, [H] | 559.2 |
| C-H | C#C[CH]C(F)C#C + hydrogen atom, [H] | 379.8 |
| C-H | C#CC[C](F)C#C + hydrogen atom, [H] | 374.1 |
| C-H | [C]#CC(F)CC#C + hydrogen atom, [H] | 559.6 |

## CCc1cccc(Cl)c1

| bond | radicals formed | enthalpy of homolysis (kJ/mol) |
| --- | --- | --- |
| C-C | methyl radical, [CH3] + [CH2]c1cccc(Cl)c1 | 325.3 |
| C-C | ethyl radical, [CH2]C + Clc1c[c]ccc1 | 429.1 |
| C-Cl | CCc1c[c]ccc1 + chlorine atom, [Cl] | 405.8 |
| C-H | [CH2]Cc1cccc(Cl)c1 + hydrogen atom, [H] | 426.1 |
| C-H | C[CH]c1cccc(Cl)c1 + hydrogen atom, [H] | 366.2 |
| C-H | CCc1[c]ccc(Cl)c1 + hydrogen atom, [H] | 473.9 |
| C-H | CCc1c[c]cc(Cl)c1 + hydrogen atom, [H] | 471.5 |
| C-H | CCc1cc[c]c(Cl)c1 + hydrogen atom, [H] | 480.0 |
| C-H | CCc1[c]c(Cl)ccc1 + hydrogen atom, [H] | 478.1 |

## N#CCNC(=O)OCC(F)(F)F

| bond | radicals formed | enthalpy of homolysis (kJ/mol) |
| --- | --- | --- |
| C-C | [C]#N + [CH2]NC(=O)OCC(F)(F)F | 460.5 |
| C-N | [CH2]C#N + [NH]C(=O)OCC(F)(F)F | 360.0 |
| C-N | N#CC[NH] + O=[C]OCC(F)(F)F | 429.9 |
| C-O | N#CCN[C]=O + [O]CC(F)(F)F | 419.3 |
| C-O | N#CCNC([O])=O + [CH2]C(F)(F)F | 374.8 |
| C-C | [CH2]OC(=O)NCC#N + F[C](F)F | 403.5 |
| C-F | N#CCNC(=O)OC[C](F)F + fluorine atom, [F] | 531.2 |
| C-H | N#C[CH]NC(=O)OCC(F)(F)F + hydrogen atom, [H] | 358.3 |
| N-H | N#CC[N]C(=O)OCC(F)(F)F + hydrogen atom, [H] | 461.7 |
| C-H | N#CCNC(=O)O[CH]C(F)(F)F + hydrogen atom, [H] | 419.6 |